**Geometry (calculated, gas phase, Å, at the energy minimum)**

40
C16H21NO2
H -0.394 -2.911 -3.019
H -5.601 0.619 0.533
C -4.524 0.540 0.542
C -3.776 1.330 -0.225
C 0.419 -2.755 -0.502
H 0.890 -1.705 -3.043
C 0.367 1.155 1.270
H -4.246 2.064 -0.870
O -1.816 0.292 0.593
C -0.428 0.041 0.603
H 2.199 2.849 2.222
H -1.401 -1.755 -1.025
H 0.077 0.694 -2.743
C 3.345 -0.771 2.153
C -1.805 1.040 -1.724
C -0.336 -1.664 -1.258
H -0.304 -0.838 1.233
H -0.780 -1.228 -3.356
H 0.351 -2.645 0.578
H -2.297 0.144 -2.108
C 1.753 0.813 1.749
H -1.894 2.268 0.025
C -0.292 0.872 -1.734
C 2.574 1.837 2.218
C 3.845 1.510 2.667
H 1.479 -2.728 -0.766
C -2.284 1.300 -0.301
H 5.219 -0.125 2.974
C -0.149 -1.881 -2.756
H -2.107 1.878 -2.355
H 0.170 1.803 -1.392
N 2.122 -0.472 1.713
H 0.032 -3.739 -0.767
H 1.220 -0.289 -0.740
O -0.061 2.278 1.428
C 4.239 0.178 2.634
H -4.068 -0.190 1.194
H 4.513 2.275 3.035
C 0.128 -0.267 -0.803
H 3.620 -1.817 2.118

Structure: C=C[C@@H]1CC[C@H](C(C)C)[C@@H](C(=O)c2ccccn2)O1

40
C16H21NO2
N -1.637 -1.299 1.899
C -1.659 -2.676 3.863
O 0.839 -2.324 -0.389
C -0.133 0.955 0.177
C 1.397 1.147 0.263
H -1.095 2.729 -2.654
C -2.157 -1.642 3.079
H 2.870 2.695 0.553
C -0.566 -3.398 3.399
C -0.789 0.600 -2.638
H -3.009 -1.062 3.410
H 1.315 3.053 1.298
H -2.121 -2.905 4.812
H -0.838 1.158 -4.751
C -0.019 -3.057 2.172
C -0.362 0.467 -4.064
H -1.873 0.412 -2.570
C -0.514 1.997 -2.090
C -0.004 -1.625 0.127
C -0.535 -0.365 -0.522
C -0.863 2.053 -0.607
H 3.067 0.560 1.503
C 0.543 -0.403 -4.503
O -0.115 -0.377 -1.866
H 1.838 0.767 -0.662
H -0.645 3.037 -0.193
H 1.542 0.703 2.377
H 0.816 -0.436 -5.547
H -1.939 1.895 -0.489
C -0.587 -2.002 1.462
H -1.630 -0.430 -0.469
H -0.152 -4.207 3.982
C 1.791 2.615 0.418
H 1.863 -0.702 1.358
H 0.826 -3.579 1.749
C 1.994 0.373 1.439
H 1.019 -1.096 -3.823
H 1.522 3.218 -0.446
H -0.540 0.932 1.190
H 0.543 2.221 -2.249

Structure: C=C[C@@H]1CC[C@H](C(C)C)[C@H](C(=O)c2ccccn2)O1

48
C17H24N4O3
H -1.331 0.027 1.205
H 2.411 -2.348 0.096
N 2.448 2.820 5.265
N 2.084 3.638 4.296
C -0.809 -1.664 -2.601
C 1.617 3.041 1.904
H 2.456 -0.605 3.172
H 1.373 2.141 0.015
C 2.281 1.488 3.678
H 2.617 3.166 6.192
C -3.699 1.586 -1.103
H 1.410 4.040 1.551
O -1.944 0.018 -1.354
H -1.816 -1.659 1.433
C 0.807 -0.419 -0.491
C 2.348 -1.688 0.958
H -3.581 1.919 -2.132
H -4.739 1.724 -0.811
H 1.858 -1.740 -1.835
H 1.718 -2.172 1.714
C 1.586 1.969 1.060
H 2.191 -0.034 -2.079
C -0.361 -1.354 -0.140
C -3.309 0.135 -0.969
H -2.211 -1.605 -5.475
H -3.074 2.209 -0.464
O -3.054 -1.995 -3.423
C -1.416 -1.299 -1.249
N 2.589 1.531 4.989
H -2.224 -1.997 -1.018
H -0.064 0.292 -3.059
H 0.010 -2.385 -0.111
O -1.446 -1.505 -4.893
H -0.249 -1.095 2.016
N 1.854 -0.397 0.536
C -0.974 -1.003 1.209
H -3.433 -0.201 0.065
H -0.410 -2.684 -2.532
H 3.349 -1.576 1.371
H 0.380 0.581 -0.545
C 2.231 0.382 2.801
C 1.966 2.796 3.251
H 0.772 -0.997 -3.911
C -1.900 -1.731 -3.644
C 1.397 -0.748 -1.860
H -3.922 -0.501 -1.612
C 1.873 0.621 1.489
C 0.336 -0.718 -2.954

Structure: CCO[C@@H]1[C@H](C)[C@@H](N(C)c2ccc3n[nH]nc3c2)CC[C@@H]1C(=O)O

48
C17H24N4O3
C 0.411 -0.026 0.267
C -3.571 0.512 1.706
N 3.564 -0.888 -4.785
H 3.273 -0.540 0.193
C -4.583 0.438 0.590
C 0.664 -1.432 0.811
C 2.617 -0.460 -3.927
H -5.591 0.553 0.985
H 3.509 1.125 -0.363
H 0.816 0.932 2.154
C 0.356 0.445 -2.648
H 3.373 -1.169 -6.786
H -1.385 -2.087 0.860
C 2.692 -0.263 -2.530
C -0.556 -1.963 1.559
H -1.968 -1.345 3.071
H 1.519 -1.422 1.488
C -0.062 -0.986 3.825
H -3.642 1.467 2.238
H -0.336 -2.937 1.992
C 1.429 -0.228 -4.653
C 0.023 0.935 1.397
H -0.504 3.005 1.725
H -4.402 1.227 -0.138
H -0.636 0.459 -4.541
C 1.555 0.186 -1.888
C -1.233 0.410 2.090
C -0.183 2.360 0.906
H 0.910 -2.098 -0.018
H 2.696 0.815 1.170
H -0.447 -0.078 -0.401
N 1.538 0.486 -0.522
H -3.748 -0.286 2.435
H 0.735 2.762 0.485
O -0.451 -0.101 4.772
H 3.611 -0.468 -2.005
H 0.197 -0.170 5.484
N 1.649 -0.510 -5.952
O 0.923 -1.665 3.955
H -1.501 1.091 2.904
H -0.952 2.387 0.133
N 2.913 -0.888 -5.939
C -1.015 -1.006 2.655
C 0.270 0.243 -3.995
H -4.517 -0.522 0.081
H -0.498 0.854 -2.128
C 2.819 0.458 0.151
O -2.281 0.387 1.136

Structure: CCO[C@@H]1[C@H](C)[C@@H](N(C)c2ccc3n[nH]nc3c2)CC[C@H]1C(=O)O

14
C4H6ClNO2
H 0.680 -1.147 -1.681
H 1.799 0.562 1.093
N 0.105 -1.635 2.620
C 0.399 -0.740 1.950
O 0.559 1.419 -0.974
H 0.219 1.378 -1.873
H 0.245 1.296 1.496
C -1.199 -0.138 -0.433
O 1.064 -0.849 -0.850
C 0.722 0.403 1.100
H -1.800 0.673 -0.034
H -1.418 -1.071 0.078
Cl -1.661 -0.347 -2.146
C 0.287 0.196 -0.348

Structure: N#CCC(O)(O)CCl

25
C5H7BN4O7S
C 1.610 1.189 0.237
H -3.028 0.724 2.162
C 1.158 -2.520 -1.097
O -0.370 2.842 0.420
N 2.313 -2.990 -0.865
O -1.367 -1.460 -1.660
C -3.069 1.394 1.303
O 2.926 -2.334 0.206
H -2.474 2.274 1.545
O -3.111 0.449 -0.885
N 3.659 0.695 0.141
S -0.006 1.680 -0.324
N 2.696 1.018 -0.591
H -2.162 -0.914 -1.765
O 0.043 1.691 -1.746
N 1.896 0.969 1.482
H 3.778 -2.772 0.246
H 0.579 -2.939 -1.906
B -0.599 -0.968 -0.684
C -1.000 0.296 0.213
H -0.720 0.160 1.261
C -2.475 0.706 0.116
O 3.201 0.645 1.467
O 0.620 -1.506 -0.371
H -4.098 1.668 1.094

Structure: CC(=O)[C@@H](B(O)O/C=N\O)S(=O)(=O)c1nnon1